Distorted molecules, calculated positions (Å) and forces (eV/Å, ±0.009). Atoms in the order of the SMILES, hydrogens last

**C[S@](=O)/C=C/C(C=O)C=O**

Energy above the relaxed shape: 1.39 eV

C1: at (-0.87, 2.94, 0.39); force (-1.99, -9.77, 2.52)
S2: at (0.57, 2.37, -0.38); force (1.21, 0.00, -2.96)
O3: at (0.30, 2.27, -1.88); force (0.18, 0.59, 1.61)
C4: at (0.58, 0.70, 0.09); force (-0.08, -0.17, 3.11)
C5: at (0.47, -0.26, -0.79); force (-0.15, -1.50, 0.17)
C6: at (0.40, -1.75, -0.37); force (0.34, -0.26, -3.26)
C7: at (-1.07, -2.12, -0.11); force (0.76, -0.21, 1.85)
O8: at (-1.71, -2.88, -0.79); force (0.09, 0.60, 0.08)
C9: at (1.36, -2.16, 0.69); force (-1.94, 2.00, 3.24)
O10: at (1.03, -1.80, 1.83); force (0.98, -0.87, -1.09)
H11: at (-0.83, 2.61, 1.49); force (0.17, 1.15, -1.35)
H12: at (-1.76, 2.21, 0.00); force (1.92, 1.88, 0.57)
H13: at (-1.08, 3.84, 0.19); force (-1.20, 6.53, -1.17)
H14: at (0.69, 0.41, 1.18); force (-0.08, 0.66, -1.07)
H15: at (0.35, -0.01, -1.82); force (-0.06, -0.05, -0.59)
H16: at (0.62, -2.32, -1.27); force (0.16, -0.04, -0.23)
H17: at (-1.38, -1.71, 0.89); force (-0.52, -0.20, -0.78)
H18: at (2.30, -2.67, 0.56); force (0.21, -0.34, -0.65)

Bond to hydrogen, length, relaxed length, force on H away from its neighbour:
C1–H11 1.15 1.10 -1.62
C1–H12 1.22 1.08 -2.72
C1–H13 0.95 1.09 6.73
C4–H14 1.13 1.08 -1.21
C5–H15 1.07 1.09 0.56
C6–H16 1.09 1.09 0.24
C7–H17 1.12 1.10 -0.62
C9–H18 1.08 1.10 0.42

**C=C[C@H](OC/C=C/CN)Oc1ccccc1**

Energy above the relaxed shape: 2.53 eV

C1: at (-0.23, 2.42, -3.19); force (-5.18, 0.68, 1.20)
C2: at (-1.31, 1.92, -2.44); force (5.08, -0.09, -2.08)
C3: at (-1.15, 0.77, -1.48); force (2.49, -1.04, -5.56)
O4: at (-1.91, -0.31, -2.00); force (0.31, 0.18, -0.54)
C5: at (-1.75, -1.48, -1.20); force (-2.13, 0.06, -0.07)
C6: at (-0.37, -1.93, -1.09); force (3.08, -1.47, 0.93)
C7: at (0.36, -1.97, 0.10); force (-1.82, -0.72, -5.56)
C8: at (1.72, -2.51, 0.17); force (0.65, -0.44, 2.28)
N9: at (1.83, -3.72, 1.10); force (1.68, 3.57, 0.83)
O10: at (-1.62, 1.07, -0.34); force (0.11, 2.23, 8.35)
C11: at (-0.58, 1.36, 0.73); force (-8.47, -3.75, 1.23)
C12: at (0.56, 1.85, 0.50); force (5.46, 1.42, 1.48)
C13: at (1.51, 1.99, 1.56); force (-2.03, -0.01, 0.80)
C14: at (1.08, 1.71, 2.86); force (3.41, 0.72, 0.56)
C15: at (-0.16, 1.18, 3.10); force (-1.19, -0.40, 1.84)
C16: at (-1.02, 0.97, 2.06); force (2.56, 1.58, -2.65)
H17: at (-0.36, 3.29, -3.86); force (0.02, -0.81, 0.54)
H18: at (0.71, 2.03, -3.10); force (2.20, -1.02, 0.30)
H19: at (-2.28, 2.25, -2.54); force (-2.12, 1.07, -0.29)
H20: at (-0.08, 0.47, -1.42); force (-0.36, 0.08, -0.27)
H21: at (-2.45, -2.19, -1.73); force (0.97, 0.46, 0.89)
H22: at (-2.11, -1.25, -0.19); force (-0.26, -0.29, -0.12)
H23: at (0.08, -2.31, -2.07); force (-0.29, 0.55, 1.40)
H24: at (-0.14, -1.65, 0.94); force (-0.85, 0.76, 2.15)
H25: at (2.33, -1.67, 0.59); force (0.23, -0.84, -0.27)
H26: at (2.10, -2.84, -0.77); force (0.17, 0.17, -0.61)
H27: at (1.58, -3.41, 2.07); force (-0.04, -0.81, -1.30)
H28: at (1.21, -4.38, 0.73); force (-1.67, -1.60, -0.26)
H29: at (0.90, 2.15, -0.40); force (0.71, 0.84, -3.09)
H30: at (2.44, 2.44, 1.33); force (0.70, 0.14, 0.08)
H31: at (1.82, 1.91, 3.70); force (-1.25, -0.37, -1.13)
H32: at (-0.52, 0.95, 4.15); force (0.62, 0.28, -1.32)
H33: at (-1.96, 0.65, 2.21); force (-2.79, -1.13, 0.24)

Bond to hydrogen, length, relaxed length, force on H away from its neighbour:
C1–H17 1.11 1.08 -0.97
C1–H18 1.02 1.09 2.44
C2–H19 1.03 1.08 2.37
C3–H20 1.11 1.09 -0.38
C5–H21 1.13 1.09 -1.31
C5–H22 1.10 1.09 -0.09
C6–H23 1.14 1.08 -1.50
C7–H24 1.03 1.08 2.41
C8–H25 1.12 1.08 -0.61
C8–H26 1.07 1.09 0.55
N9–H27 1.05 1.01 -1.43
N9–H28 0.98 1.02 2.24
C12–H29 1.01 1.07 3.25
C13–H30 1.06 1.08 0.66
C14–H31 1.14 1.08 -1.71
C15–H32 1.13 1.08 -1.48
C16–H33 1.00 1.07 3.01

**N/C=C/[C@H](O)C=O**

Energy above the relaxed shape: 0.27 eV

N1: at (-0.97, -2.54, -0.01); force (-0.27, 0.73, 0.33)
C2: at (-0.97, -1.14, 0.04); force (2.73, -1.06, -0.88)
C3: at (0.10, -0.38, -0.27); force (-0.51, -0.04, 0.13)
C4: at (0.06, 1.13, -0.12); force (1.30, -1.28, 1.51)
O5: at (0.29, 1.76, -1.30); force (1.53, 2.08, -1.49)
C6: at (1.12, 1.52, 0.90); force (2.08, 1.27, -0.45)
O7: at (2.06, 2.30, 0.65); force (-2.17, -1.57, 0.24)
H8: at (-1.88, -2.92, -0.18); force (0.04, -0.40, -0.16)
H9: at (-0.22, -2.98, -0.51); force (-0.19, 0.07, -0.08)
H10: at (-1.85, -0.74, 0.41); force (-1.47, 0.82, 0.57)
H11: at (1.02, -0.82, -0.68); force (-0.41, 0.14, 0.16)
H12: at (-0.86, 1.38, 0.36); force (-0.98, 0.36, 0.10)
H13: at (1.10, 2.35, -1.19); force (-1.54, -1.16, 0.02)
H14: at (1.05, 1.05, 1.89); force (-0.14, 0.03, 0.00)

Bond to hydrogen, length, relaxed length, force on H away from its neighbour:
N1–H8 1.00 1.00 0.14
N1–H9 1.00 1.01 -0.13
C2–H10 1.04 1.08 1.77
C3–H11 1.10 1.09 -0.46
C4–H12 1.07 1.10 0.97
O5–H13 1.01 0.97 -1.91
C6–H14 1.10 1.10 0.00